# Effects of one substituent (calculated, gas phase, 298.15 K, ±2 kJ/mol)

## Addition of methanol to the carbonyl group with CO

substituent: molecule, product, reaction enthalpy (kJ/mol)
H: CC(=O)OCC=O, COC(O)COC(C)=O, -60.6
cyanomethyl: CC(=O)OCC(=O)CC#N, COC(O)(CC#N)COC(C)=O, -59.1
carboxymethyl: CC(=O)OCC(=O)CC(=O)O, COC(O)(COC(C)=O)CC(=O)O, -54.8
4-nitrophenyl: CC(=O)OCC(=O)c1ccc([N+](=O)[O-])cc1, COC(O)(COC(C)=O)c1ccc([N+](=O)[O-])cc1, -50.4
chloromethyl: CC(=O)OCC(=O)CCl, COC(O)(CCl)COC(C)=O, -50.0
4-(trifluoromethyl)phenyl: CC(=O)OCC(=O)c1ccc(C(F)(F)F)cc1, COC(O)(COC(C)=O)c1ccc(C(F)(F)F)cc1, -48.2
ethyl: CCC(=O)COC(C)=O, CCC(O)(COC(C)=O)OC, -44.7
trimethylsilyl: CC(=O)OCC(=O)[Si](C)(C)C, COC(O)(COC(C)=O)[Si](C)(C)C, -43.7

## Bond dissociation enthalpy

substituent: molecule, product, bond dissociation enthalpy (kJ/mol)
methoxy: COc1ccc(CN)s1, COc1c[c]c(CN)s1 + [H], 480.0
amino: NCc1ccc(N)s1, NCc1[c]cc(N)s1 + [H], 480.2
chloro: NCc1ccc(Cl)s1, NCc1[c]cc(Cl)s1 + [H], 480.5
methylthio: CSc1ccc(CN)s1, CSc1c[c]c(CN)s1 + [H], 480.9
mercapto: NCc1ccc(S)s1, NCc1[c]cc(S)s1 + [H], 481.4
acetamido: CC(=O)Nc1ccc(CN)s1, CC(=O)Nc1c[c]c(CN)s1 + [H], 481.8
phenyl: NCc1ccc(-c2ccccc2)s1, NCc1[c]cc(-c2ccccc2)s1 + [H], 481.9
methylsulfonyl: CS(=O)(=O)c1ccc(CN)s1, CS(=O)(=O)c1c[c]c(CN)s1 + [H], 484.0